A relaxed molecule, calculated positions (nm). Atoms in the order of the SMILES, hydrogens last

18
C6H6FNO4
O -0.1430 -0.1249 -0.0948
C -0.1310 -0.1003 0.0224
O -0.2236 -0.1282 0.1146
C -0.0079 -0.0363 0.0826
C 0.1086 -0.1330 0.0599
O 0.1217 -0.2424 0.1078
N 0.1962 -0.0721 -0.0278
C 0.1601 0.0555 -0.0666
O 0.2185 0.1234 -0.1469
C 0.0361 0.0937 0.0126
C -0.0650 0.1632 -0.0759
F -0.1762 0.1938 0.0014
H -0.2973 -0.1702 0.0683
H -0.0229 -0.0236 0.1894
H 0.2782 -0.1187 -0.0633
H 0.0684 0.1648 0.0888
H -0.0232 0.2557 -0.1147
H -0.0976 0.0998 -0.1579

Bonds of each atom but hydrogen, with their lengths:
O1: C2 0.1204
C2: O1 0.1204, O3 0.1336, C4 0.1512
O3: C2 0.1336, H13 0.0966
C4: C2 0.1512, C5 0.1531, C10 0.1541, H14 0.1086
C5: C4 0.1531, O6 0.1201, N7 0.1381
O6: C5 0.1201
N7: C5 0.1381, C8 0.1382, H15 0.1008
C8: N7 0.1382, O9 0.1203, C10 0.1520
O9: C8 0.1203
C10: C4 0.1541, C8 0.1520, C11 0.1513, H16 0.1091
C11: C10 0.1513, F12 0.1388, H17 0.1087, H18 0.1087
F12: C11 0.1388

Double bonds: O1=C2, C5=O6, C8=O9

SMILES: O=C(O)[C@H]1C(=O)NC(=O)[C@H]1CF